Calculated conformers (isolated molecules, atoms numbered as in the SMILES, hydrogens last, machine-learned potential, ±0.1 kcal/mol)

O=C(O)[C@@H](/C=N/O)[C@@H](O)Cc1ccc2nocc2c1C(F)(F)F

conformer  shape                                                                                                                                                       energy above the lowest (kcal/mol)
1          O1-C2-O3-H24 1°; O1-C2-C4-C5 -122°; C2-C4-C5-N6 64°; C5-N6-O7-H27 -179°; C2-C4-C8-O9 54°; hydrogen bond O9-H···O1 2.03 Å                                    0.00
2          O1-C2-O3-H24 2°; O1-C2-C4-C5 -85°; C2-C4-C5-N6 -116°; C5-N6-O7-H27 179°; C2-C4-C8-O9 -64°; hydrogen bond O9-H···O1 2.02 Å                                   0.06
3          O1-C2-O3-H24 1°; O1-C2-C4-C5 -121°; C2-C4-C5-N6 100°; C5-N6-O7-H27 -178°; C2-C4-C8-O9 55°; hydrogen bond O9-H···O1 2.09 Å                                   0.26
4          O1-C2-O3-H24 2°; O1-C2-C4-C5 -104°; C2-C4-C5-N6 9°; C5-N6-O7-H27 -179°; C2-C4-C8-O9 -58°; hydrogen bond O9-H···O1 1.98 Å                                    0.60
5          O1-C2-O3-H24 176°; O1-C2-C4-C5 90°; C2-C4-C5-N6 116°; C5-N6-O7-H27 -179°; C2-C4-C8-O9 -57°; hydrogen bond O3-H···O9 1.81 Å; hydrogen bond O9-H···N6 2.08 Å  0.96

O=C(O)[C@@H](/C=N/O)[C@H](O)Cc1ccc2nocc2c1C(F)(F)F

conformer  shape                                                                                                                       energy above the lowest (kcal/mol)
1          O1-C2-O3-H24 1°; O1-C2-C4-C5 -108°; C2-C4-C5-N6 -116°; C5-N6-O7-H27 180°; C2-C4-C8-O9 -65°; hydrogen bond O9-H···O1 2.09 Å  0.00
2          O1-C2-O3-H24 -1°; O1-C2-C4-C5 -99°; C2-C4-C5-N6 118°; C5-N6-O7-H27 179°; C2-C4-C8-O9 -173°; hydrogen bond O9-H···N6 2.05 Å  0.27
3          O1-C2-O3-H24 -2°; O1-C2-C4-C5 -4°; C2-C4-C5-N6 98°; C5-N6-O7-H27 -179°; C2-C4-C8-O9 -63°; hydrogen bond O9-H···N6 1.99 Å    0.91
4          O1-C2-O3-H24 -1°; O1-C2-C4-C5 -156°; C2-C4-C5-N6 132°; C5-N6-O7-H27 177°; C2-C4-C8-O9 67°; hydrogen bond O9-H···O1 2.08 Å   1.03
5          O1-C2-O3-H24 -2°; O1-C2-C4-C5 -3°; C2-C4-C5-N6 112°; C5-N6-O7-H27 177°; C2-C4-C8-O9 -61°; hydrogen bond O9-H···N6 2.14 Å    1.18

O=C(O)[C@@H](/C=N\O)[C@@H](O)Cc1ccc2nocc2c1C(F)(F)F

conformer  shape                                                                                                                       energy above the lowest (kcal/mol)
1          O1-C2-O3-H24 1°; O1-C2-C4-C5 -109°; C2-C4-C5-N6 -154°; C5-N6-O7-H27 178°; C2-C4-C8-O9 -59°; hydrogen bond O9-H···O1 2.11 Å  0.00
2          O1-C2-O3-H24 0°; O1-C2-C4-C5 -10°; C2-C4-C5-N6 -141°; C5-N6-O7-H27 177°; C2-C4-C8-O9 72°                                    0.58
3          O1-C2-O3-H24 1°; O1-C2-C4-C5 -110°; C2-C4-C5-N6 -155°; C5-N6-O7-H27 180°; C2-C4-C8-O9 -58°; hydrogen bond O9-H···O1 2.06 Å  1.02
4          O1-C2-O3-H24 -2°; O1-C2-C4-C5 -8°; C2-C4-C5-N6 -147°; C5-N6-O7-H27 180°; C2-C4-C8-O9 176°; hydrogen bond O9-H···O7 1.93 Å   1.48
5          O1-C2-O3-H24 1°; O1-C2-C4-C5 133°; C2-C4-C5-N6 -136°; C5-N6-O7-H27 178°; C2-C4-C8-O9 44°                                    1.49

COC(=O)CC(C)(C)Br

conformer  shape                                                 energy above the lowest (kcal/mol)
1          C1-O2-C3-O4 0°; O2-C3-C5-C6 -179°; C3-C5-C6-C7 -64°   0.00
2          C1-O2-C3-O4 0°; O2-C3-C5-C6 106°; C3-C5-C6-C7 -57°    0.48
3          C1-O2-C3-O4 -2°; O2-C3-C5-C6 -121°; C3-C5-C6-C7 -62°  0.50
4          C1-O2-C3-O4 1°; O2-C3-C5-C6 -120°; C3-C5-C6-C7 -71°   0.55

Cc1cccc(S(C)(=O)=O)c1CO

conformer  shape                                                                                        energy above the lowest (kcal/mol)
1          C5-C6-S7-C8 102°; C6-C11-C12-O13 -88°; C11-C12-O13-H25 74°; hydrogen bond O13-H···O9 2.06 Å  0.00
2          C5-C6-S7-C8 91°; C6-C11-C12-O13 56°; C11-C12-O13-H25 -93°; hydrogen bond O13-H···O10 1.97 Å  1.33
3          C5-C6-S7-C8 11°; C6-C11-C12-O13 91°; C11-C12-O13-H25 -74°; hydrogen bond O13-H···O9 2.07 Å   2.11
4          C5-C6-S7-C8 111°; C6-C11-C12-O13 89°; C11-C12-O13-H25 56°                                    2.76

CCc1nnnc2c1CN2

conformer  shape            energy above the lowest (kcal/mol)
1          C1-C2-C3-N4 73°  0.00
2          C1-C2-C3-N4 70°  0.01